Reaction thermochemistry, computed (gas phase, 298.15 K, machine-learned potential, ±0.8 kcal/mol)

reaction: type, heat of reaction (kcal/mol), Gibbs energy of reaction (kcal/mol)
O=C(C=CCCc1ccccc1)CBr + C ⇌ C=CCCc1ccccc1 + CC(=O)CBr: exchange of groups with methane, 6.9, 2.5
O=C(C=CCCc1ccccc1)CBr + C#N ⇌ N#CC(O)(C=CCCc1ccccc1)CBr: addition of hydrogen cyanide to the carbonyl group, -10.8, 0.6
O=C(C=CCCc1ccccc1)CBr + N ⇌ NCC(=O)C=CCCc1ccccc1 + Br: exchange of bromine for amino, 2.4, 1.9
O=C(C=CCCc1ccccc1)CBr + CO ⇌ COC(O)(C=CCCc1ccccc1)CBr: addition of methanol to the carbonyl group, -8.8, 4.2
O=C(C=CCCc1ccccc1)CBr + O ⇌ O=C(CBr)C(O)CCCc1ccccc1: addition of water to the C=C bond, -10.5, 1.6
O=C(C=CCCc1ccccc1)CBr + CN ⇌ CN=C(C=CCCc1ccccc1)CBr + O: imine formation with methylamine, -2.0, -0.5
O=C(C=CCCc1ccccc1)CBr + Cl ⇌ O=C(CBr)CC(Cl)CCc1ccccc1: addition of hydrogen chloride to the C=C bond, -15.3, -3.7
O=C(C=CCCc1ccccc1)CBr + C ⇌ CC=CCCc1ccccc1 + O=CCBr: exchange of groups with methane, 11.6, 7.9